**Calculated isomers (isolated molecules, 298.15 K)**

C11H20O2Si (±0.01 eV):

| isomer | enthalpy above the lowest of these (eV) |
| --- | --- |
| CC(=O)O[C@@H]1CCC=C[C@@H]1[Si](C)(C)C | 0.008 |
| CC(=O)O[C@@H]1CCC=C[C@H]1[Si](C)(C)C | 0.000 |

C7H14O3S (±0.009 eV):

| isomer | enthalpy above the lowest of these (eV) |
| --- | --- |
| CS(=O)(=O)[C@@H]1CC[C@@H](CO)C1 | 0.083 |
| CS(=O)(=O)[C@@H]1CC[C@H](CO)C1 | 0.000 |

C5H7BrO2 (±0.008 eV):

| isomer | enthalpy above the lowest of these (eV) |
| --- | --- |
| O=C[C@@H]1C[C@@H](Br)CO1 | 0.040 |
| O=C[C@@H]1C[C@H](Br)CO1 | 0.000 |

C6H10FO2P (±0.009 eV):

| isomer | enthalpy above the lowest of these (eV) |
| --- | --- |
| CP(C)CC(=O)/C=C(/O)F | 0.623 |
| CP(C)CC(=O)/C=C(\O)F | 0.000 |

C6H9NO4 (±0.02 eV):

| isomer | enthalpy above the lowest of these (eV) |
| --- | --- |
| CC(=O)O[C@@H](C[C@H]1CO1)N=O | 3.494 |
| CC(=O)[C@@H]1C[C@H]([N+](=O)[O-])CO1 | 3.330 |
| O=C1[C@@H](CO)CC[C@H]1[N+](=O)[O-] | 3.175 |
| C/N=C(/CC(=O)O)C(=O)OC | 0.329 |
| CN(CC(=O)O)C(=O)CC=O | 0.002 |
| NC(=O)C(=O)CCC(=O)CO | 0.000 |

C16H13F (±0.012 eV):

| isomer | enthalpy above the lowest of these (eV) |
| --- | --- |
| C=Cc1cccc(/C=C\c2ccc(F)cc2)c1 | 0.099 |
| C=Cc1cccc(/C=C/c2ccc(F)cc2)c1 | 0.000 |

C11H16O (±0.01 eV):

| isomer | enthalpy above the lowest of these (eV) |
| --- | --- |
| C=C/C=C\CO[C@@H](C=C)CC=C | 0.076 |
| C=C/C=C/CO[C@@H](C=C)CC=C | 0.000 |

C12H14N2O3S (±0.03 eV):

| isomer | enthalpy above the lowest of these (eV) |
| --- | --- |
| CC(=O)[C@@H]1CCc2cncc(S)c2C[C@H]1[N+](=O)[O-] | 0.954 |
| O=C(O[C@@H]1CCCSC1)/C(=N\O)c1cccnc1 | 0.000 |